Calculated positions (Å), displacements from the relaxed shape (Å), forces (kcal/mol/Å, ±0.2) and work on the way back, half of force times distance (kcal/mol), distorted molecules. Atoms in the order of the SMILES, hydrogens last

C=C[C@@H](CO)C[C@H](C=C)c1cccs1

atom x y z dx dy dz Fx Fy Fz work
C1 1.450 2.617 0.315 0.007 -0.001 -0.048 30.7 35.5 69.5 1.6
C2 1.808 1.408 0.712 0.005 0.013 -0.039 16.2 22.5 48.5 0.8
C3 1.535 0.248 -0.057 -0.033 0.100 -0.011 39.7 -109.7 -2.2 6.1
C4 2.900 -0.538 -0.338 0.008 0.012 -0.027 -64.9 -26.4 74.7 1.4
O5 2.624 -1.652 -1.103 -0.017 0.032 0.028 17.8 -43.5 -34.3 1.3
C6 0.638 -0.787 0.656 0.038 0.008 -0.019 -9.7 -15.4 -29.0 0.0
C7 -0.752 -0.239 0.845 0.058 -0.023 0.000 -46.8 13.0 -36.1 1.5
C8 -1.653 -1.139 1.592 0.023 0.032 -0.029 -28.1 -48.9 27.7 1.5
C9 -2.200 -0.954 2.811 0.009 -0.054 0.001 11.0 0.7 -27.3 0.0
C10 -1.462 0.120 -0.504 -0.016 0.029 -0.017 28.7 -22.2 59.7 1.1
C11 -1.421 -0.612 -1.620 -0.036 0.008 0.036 20.1 -22.9 -40.4 1.2
C12 -2.167 0.037 -2.651 -0.004 0.080 0.047 31.2 -78.2 -64.5 4.7
C13 -2.785 1.150 -2.243 0.017 0.052 0.060 -16.1 -14.6 -63.2 2.4
S14 -2.491 1.424 -0.691 -0.033 -0.045 -0.024 -1.5 52.0 85.8 2.2
H15 1.650 3.507 0.973 0.024 0.024 -0.010 -5.6 -22.2 -20.6 0.2
H16 0.989 2.770 -0.589 0.042 -0.007 -0.003 -24.8 8.3 -45.0 0.5
H17 2.321 1.228 1.708 0.036 -0.037 -0.009 -15.6 9.6 -27.9 0.3
H18 1.141 0.384 -1.020 0.000 -0.040 -0.008 -16.0 19.1 -29.2 0.3
H19 3.498 0.116 -0.791 -0.075 -0.029 0.019 63.3 57.5 -43.6 3.6
H20 3.318 -0.864 0.636 -0.029 -0.010 -0.003 -0.7 10.0 -6.3 0.0
H21 3.447 -2.158 -1.338 -0.031 -0.051 -0.012 -29.5 24.3 11.9 0.2
H22 0.623 -1.785 0.056 0.075 -0.048 -0.074 1.8 40.1 27.1 1.9
H23 0.980 -0.948 1.661 -0.015 0.077 -0.008 13.9 -10.4 9.4 0.5
H24 -0.732 0.676 1.391 0.006 -0.038 -0.022 9.7 19.8 13.6 0.5
H25 -1.923 -2.109 1.156 -0.065 0.023 0.006 11.9 6.1 -7.3 0.3
H26 -2.798 -1.670 3.368 0.026 -0.048 0.040 2.2 1.2 -10.6 0.2
H27 -2.068 0.006 3.218 -0.019 -0.049 -0.074 3.8 23.4 23.0 1.5
H28 -0.776 -1.518 -1.737 0.013 -0.006 0.038 -18.7 22.3 -0.3 0.2
H29 -2.151 -0.426 -3.709 0.087 0.026 -0.015 -8.9 26.4 41.8 0.4
H30 -3.424 1.676 -2.890 0.019 -0.063 -0.006 -15.3 22.8 -4.8 0.8

Sum of the work: 37.3 kcal/mol. Energy above the relaxed shape: 36.5 kcal/mol

CN(C)[C@@H]1CC[C@@H](CN)C1=O

atom x y z dx dy dz Fx Fy Fz work
C1 2.665 0.039 -0.545 0.005 -0.014 -0.008 2.6 15.1 13.4 0.2
N2 2.002 -0.354 0.700 -0.016 -0.008 -0.006 23.0 1.7 -7.9 0.2
C3 2.423 0.551 1.752 0.020 0.002 -0.036 -56.1 2.9 35.1 1.2
C4 0.584 -0.523 0.566 0.003 -0.020 -0.022 -7.9 19.9 13.8 0.4
C5 0.130 -1.771 -0.143 0.016 -0.010 0.003 -29.9 16.7 16.3 0.3
C6 -1.287 -1.423 -0.589 0.038 0.010 -0.035 -33.7 5.2 72.1 1.9
C7 -1.230 0.045 -0.992 0.021 0.022 0.026 -25.0 -7.7 -21.2 0.6
C8 -2.532 0.856 -0.956 0.014 0.038 0.033 -18.2 -49.7 -3.0 1.1
N9 -3.011 1.000 0.413 -0.022 0.002 0.019 63.3 1.0 1.9 0.7
C10 -0.212 0.641 -0.107 -0.024 0.015 0.006 23.7 -49.7 -0.4 0.7
O11 -0.008 1.804 0.022 -0.018 -0.007 -0.016 7.7 44.7 10.8 0.3
H12 2.389 -0.628 -1.343 0.003 0.001 -0.004 -5.0 -3.1 -9.2 0.0
H13 3.757 -0.053 -0.416 0.018 -0.048 -0.009 -11.5 4.3 -0.2 0.2
H14 2.394 1.098 -0.784 -0.010 0.022 0.059 8.2 -15.0 -4.7 0.3
H15 2.115 1.615 1.619 0.009 0.026 0.008 4.8 -12.9 -4.9 0.2
H16 3.464 0.505 1.911 -0.022 -0.006 0.008 28.5 -3.0 -1.1 0.3
H17 1.927 0.215 2.716 -0.022 0.006 -0.001 13.2 8.0 -22.4 0.1
H18 0.150 -0.571 1.564 -0.018 -0.036 -0.039 0.7 1.8 7.7 0.2
H19 0.709 -1.921 -0.981 -0.019 0.001 0.053 33.4 -10.3 -44.9 1.5
H20 0.189 -2.646 0.468 -0.010 0.001 -0.012 0.4 -10.2 9.5 0.1
H21 -1.688 -2.079 -1.310 0.020 0.018 0.017 -7.4 -13.9 -25.0 0.4
H22 -2.003 -1.528 0.333 -0.015 -0.035 0.023 27.8 7.1 -34.6 0.7
H23 -0.822 0.040 -2.015 0.010 -0.015 0.016 0.2 8.9 2.8 0.0
H24 -3.296 0.266 -1.481 0.019 0.005 0.045 4.2 3.1 -1.8 0.0
H25 -2.419 1.760 -1.496 -0.026 -0.005 0.020 6.0 25.3 -9.4 0.2
H26 -2.431 1.740 0.813 0.024 -0.003 -0.010 -12.8 -5.0 6.5 0.2
H27 -3.944 1.271 0.439 0.013 -0.014 0.021 -40.3 15.0 0.8 0.4

Sum of the work: 12.3 kcal/mol. Energy above the relaxed shape: 12.2 kcal/mol

COc1ccc(COC(=O)/C=C\N(C)C)cc1

atom x y z dx dy dz Fx Fy Fz work
C1 1.603 -5.280 0.437 0.000 0.000 0.000 0.1 0.0 -0.4 0.0
O2 0.406 -4.543 0.585 0.000 0.000 0.000 -0.6 -0.5 -0.2 0.0
C3 0.521 -3.265 1.036 0.000 0.000 0.000 0.9 0.4 0.2 0.0
C4 -0.676 -2.562 1.180 0.000 0.000 0.000 -0.6 -0.5 -0.5 0.0
C5 -0.664 -1.255 1.633 0.000 0.000 0.000 2.1 -0.4 -0.3 0.0
C6 0.538 -0.622 1.959 0.000 0.000 0.000 -1.4 0.0 1.7 0.0
C7 0.563 0.799 2.441 0.000 0.000 0.000 11.1 1.7 -1.5 0.0
O8 0.962 1.707 1.399 0.000 0.000 0.000 -38.4 -9.4 0.1 0.0
C9 -0.169 2.046 0.574 -0.138 -0.044 0.017 413.4 146.6 -70.9 32.4
O10 -1.182 1.728 0.704 0.000 0.000 0.000 -348.9 -113.5 52.6 0.0
C11 0.474 3.019 -0.438 0.000 0.000 0.000 -35.8 -19.1 8.0 0.0
C12 -0.160 3.431 -1.569 0.000 0.000 0.000 11.0 4.8 5.4 0.0
N13 -1.188 2.880 -2.245 0.000 0.000 0.000 -5.9 -3.2 -4.0 0.0
C14 -1.902 3.657 -3.231 0.000 0.000 0.000 -0.6 -0.5 1.5 0.0
C15 -1.632 1.518 -2.045 0.000 0.000 0.000 -0.2 3.0 -0.4 0.0
C16 1.722 -1.333 1.811 0.000 0.000 0.000 0.9 -0.8 -0.1 0.0
C17 1.730 -2.648 1.350 0.000 0.000 0.000 -0.8 0.5 0.0 0.0
H18 2.271 -4.810 -0.287 0.000 0.000 0.000 0.0 0.0 0.1 0.0
H19 1.308 -6.259 0.074 0.000 0.000 0.000 0.0 0.0 0.0 0.0
H20 2.122 -5.388 1.391 0.000 0.000 0.000 0.1 0.0 0.3 0.0
H21 -1.601 -3.063 0.930 0.000 0.000 0.000 -0.2 -0.1 -0.1 0.0
H22 -1.590 -0.706 1.724 0.000 0.000 0.000 -0.9 -0.3 0.5 0.0
H23 -0.410 1.097 2.822 0.000 0.000 0.000 -1.2 -0.7 2.5 0.0
H24 1.317 0.931 3.212 0.000 0.000 0.000 -1.3 -1.2 2.7 0.0
H25 1.405 3.508 -0.197 0.000 0.000 0.000 -2.6 -4.1 5.9 0.0
H26 0.234 4.319 -2.054 0.000 0.000 0.000 0.7 -0.7 -1.6 0.0
H27 -1.990 3.097 -4.163 0.000 0.000 0.000 -0.2 -0.2 -0.4 0.0
H28 -1.367 4.583 -3.425 0.000 0.000 0.000 0.1 -0.2 0.1 0.0
H29 -2.908 3.910 -2.887 0.000 0.000 0.000 -0.1 0.3 -0.5 0.0
H30 -0.794 0.914 -1.707 0.000 0.000 0.000 1.3 -0.7 -0.6 0.0
H31 -2.424 1.438 -1.302 0.000 0.000 0.000 -1.2 -0.6 -1.1 0.0
H32 -1.984 1.136 -3.004 0.000 0.000 0.000 -0.3 -0.8 0.7 0.0
H33 2.664 -0.857 2.057 0.000 0.000 0.000 -0.6 -0.1 -0.1 0.0
H34 2.668 -3.171 1.249 0.000 0.000 0.000 -0.1 0.0 0.0 0.0

Sum of the work: 32.4 kcal/mol. Energy above the relaxed shape: 28.2 kcal/mol

C[S@@](=O)C(=O)CCC(=O)S

atom x y z dx dy dz Fx Fy Fz work
C1 -0.277 0.166 2.539 -0.049 0.218 -0.130 68.2 -349.7 331.7 61.3
S2 -0.721 -1.634 1.938 -0.048 -0.030 0.070 -50.9 48.0 -1.2 -0.5
O3 -2.268 -1.481 1.700 -0.153 0.066 0.171 71.9 -18.8 -8.6 6.9
C4 0.463 -1.273 0.267 0.183 -0.109 -0.074 -79.0 16.2 13.1 8.6
O5 1.623 -1.045 0.335 0.144 0.096 -0.051 -10.2 -11.4 -5.6 1.1
C6 -0.626 -1.091 -0.843 -0.058 -0.189 0.030 186.1 57.3 -42.5 11.4
C7 0.122 -0.002 -1.972 -0.071 0.077 -0.079 0.8 -148.0 -11.1 5.3
C8 0.433 1.252 -1.330 -0.081 -0.044 0.015 50.1 15.3 -96.1 3.1
O9 0.103 1.574 -0.276 -0.027 -0.120 -0.001 -19.0 35.3 75.1 1.9
S10 1.577 2.375 -2.540 0.064 0.098 -0.097 -29.6 -32.0 27.6 3.9
H11 -0.493 0.739 1.939 0.082 -0.038 -0.115 -98.3 250.0 -241.1 -5.1
H12 0.736 -0.149 2.700 -0.117 -0.120 -0.088 22.8 27.4 0.1 3.0
H13 -0.781 -0.069 3.707 -0.059 -0.013 0.071 23.6 41.5 -85.1 4.0
H14 -1.489 -0.727 -0.564 0.004 -0.303 -0.012 -94.2 48.9 51.8 7.9
H15 -0.817 -2.006 -1.241 0.037 -0.134 0.045 -4.5 -62.0 -38.0 -3.2
H16 -0.658 -0.017 -2.775 -0.265 -0.065 0.029 27.5 15.7 7.4 4.0
H17 1.167 -0.638 -2.326 0.037 -0.079 -0.152 -68.9 51.5 16.7 4.6
H18 1.512 3.287 -1.592 -0.014 -0.048 0.034 3.6 14.7 5.9 0.3

Sum of the work: 118.5 kcal/mol. Energy above the relaxed shape: 119.6 kcal/mol